# Conformers (computed, isolated molecules, atoms numbered as in the SMILES, hydrogens last, from a machine-learned potential, ±0.1 kcal/mol)

## O=[N+]([O-])c1ccc(/C=C/P)cc1

conformer: shape, energy above the lowest (kcal/mol)
1: O1-N2-C4-C5 -179°; C6-C7-C8-C9 1°; C8-C9-P10-H17 -133°, 0.00
2: O1-N2-C4-C5 -180°; C6-C7-C8-C9 12°; C8-C9-P10-H17 -117°, 0.38

## O=[N+]([O-])c1ccc(/C=C\P)cc1

1: O1-N2-C4-C5 -180°; C6-C7-C8-C9 -34°; C8-C9-P10-H17 -40°, 0.00
2: O1-N2-C4-C5 1°; C6-C7-C8-C9 89°; C8-C9-P10-H17 -47°, 4.18